# Enthalpies of homolysis (computed, gas phase, 298.15 K, ±0.02 eV)

## CC(=O)CC(C)CCO

bond,radicals formed,enthalpy of homolysis (eV)
C-C,methyl radical ([CH3]) + CC(C[C]=O)CCO,3.724
C-C,acetyl radical (C[C]=O) + [CH2]C(C)CCO,3.739
C-C,[CH2]C(C)=O + C[CH]CCO,3.677
C-C,CC(=O)C[CH]CCO + methyl radical ([CH3]),3.810
C-C,C[CH]CC(C)=O + [CH2]CO,3.923
C-C,[CH2]C(C)CC(C)=O + [CH2]O,3.848
C-O,[CH2]CC(C)CC(C)=O + hydroxyl radical ([OH]),4.163
C-H,[CH2]C(=O)CC(C)CCO + hydrogen atom ([H]),4.248
C-H,CC(=O)[CH]C(C)CCO + hydrogen atom ([H]),4.066
C-H,C[C](CCO)CC(C)=O + hydrogen atom ([H]),4.149
C-H,[CH2]C(CCO)CC(C)=O + hydrogen atom ([H]),4.467
C-H,CC(=O)CC(C)[CH]CO + hydrogen atom ([H]),4.300
C-H,CC(=O)CC(C)C[CH]O + hydrogen atom ([H]),4.099
O-H,CC(=O)CC(C)CC[O] + hydrogen atom ([H]),4.648

## CC(=O)CC(C)CCc1ccccc1

bond,radicals formed,enthalpy of homolysis (eV)
C-C,methyl radical ([CH3]) + CC(C[C]=O)CCc1ccccc1,3.673
C-C,acetyl radical (C[C]=O) + [CH2]C(C)CCc1ccccc1,3.644
C-C,[CH2]C(C)=O + C[CH]CCc1ccccc1,3.597
C-C,CC(=O)C[CH]CCc1ccccc1 + methyl radical ([CH3]),3.763
C-C,C[CH]CC(C)=O + [CH2]Cc1ccccc1,3.847
C-C,[CH2]C(C)CC(C)=O + benzyl radical ([CH2]c1ccccc1),3.365
C-C,[CH2]CC(C)CC(C)=O + phenyl radical ([c]1ccccc1),4.446
C-H,[CH2]C(=O)CC(C)CCc1ccccc1 + hydrogen atom ([H]),4.201
C-H,CC(=O)[CH]C(C)CCc1ccccc1 + hydrogen atom ([H]),3.949
C-H,C[C](CCc1ccccc1)CC(C)=O + hydrogen atom ([H]),4.159
C-H,[CH2]C(CCc1ccccc1)CC(C)=O + hydrogen atom ([H]),4.383
C-H,CC(=O)CC(C)[CH]Cc1ccccc1 + hydrogen atom ([H]),4.279
C-H,CC(=O)CC(C)C[CH]c1ccccc1 + hydrogen atom ([H]),3.763
C-H,CC(=O)CC(C)CCc1[c]cccc1 + hydrogen atom ([H]),4.880
C-H,CC(=O)CC(C)CCc1c[c]ccc1 + hydrogen atom ([H]),4.882
C-H,CC(=O)CC(C)CCc1cc[c]cc1 + hydrogen atom ([H]),4.900

## CC(=O)CC(C)CNC(C)=O

bond,radicals formed,enthalpy of homolysis (eV)
C-C,methyl radical ([CH3]) + CC(=O)NCC(C)C[C]=O,3.737
C-C,acetyl radical (C[C]=O) + [CH2]C(C)CNC(C)=O,3.742
C-C,[CH2]C(C)=O + C[CH]CNC(C)=O,3.727
C-C,CC(=O)C[CH]CNC(C)=O + methyl radical ([CH3]),3.859
C-C,C[CH]CC(C)=O + [CH2]NC(C)=O,3.683
C-N,[CH2]C(C)CC(C)=O + CC([NH])=O,4.280
C-N,CC(=O)CC(C)C[NH] + acetyl radical (C[C]=O),4.238
C-C,CC(=O)CC(C)CN[C]=O + methyl radical ([CH3]),3.848
C-H,[CH2]C(=O)CC(C)CNC(C)=O + hydrogen atom ([H]),4.228
C-H,CC(=O)[CH]C(C)CNC(C)=O + hydrogen atom ([H]),4.019
C-H,C[C](CNC(C)=O)CC(C)=O + hydrogen atom ([H]),4.223
C-H,[CH2]C(CNC(C)=O)CC(C)=O + hydrogen atom ([H]),4.406
C-H,CC(=O)CC(C)[CH]NC(C)=O + hydrogen atom ([H]),4.028
N-H,CC(=O)CC(C)C[N]C(C)=O + hydrogen atom ([H]),4.671
C-H,[CH2]C(=O)NCC(C)CC(C)=O + hydrogen atom ([H]),4.275

## CC(=O)CC(C)C[N+](=O)[O-]

bond,radicals formed,enthalpy of homolysis (eV)
C-C,methyl radical ([CH3]) + CC(C[C]=O)C[N+](=O)[O-],3.745
C-C,acetyl radical (C[C]=O) + [CH2]C(C)C[N+](=O)[O-],3.694
C-C,[CH2]C(C)=O + C[CH]C[N+](=O)[O-],3.650
C-C,CC(=O)C[CH]C[N+](=O)[O-] + methyl radical ([CH3]),3.898
C-C,C[CH]CC(C)=O + [CH2][N+](=O)[O-],3.947
C-H,[CH2]C(=O)CC(C)C[N+](=O)[O-] + hydrogen atom ([H]),4.198
C-H,CC(=O)[CH]C(C)C[N+](=O)[O-] + hydrogen atom ([H]),4.049
C-H,C[C](CC(C)=O)C[N+](=O)[O-] + hydrogen atom ([H]),4.237
C-H,[CH2]C(CC(C)=O)C[N+](=O)[O-] + hydrogen atom ([H]),4.447
C-H,CC(=O)CC(C)[CH][N+](=O)[O-] + hydrogen atom ([H]),4.258
C-N,[CH2]C(C)CC(C)=O + O=[N+][O-],2.761

## CC(=O)NCC(C)CBr

bond,radicals formed,enthalpy of homolysis (eV)
C-C,methyl radical ([CH3]) + CC(CBr)CN[C]=O,3.844
C-N,acetyl radical (C[C]=O) + CC(C[NH])CBr,4.197
C-N,CC([NH])=O + [CH2]C(C)CBr,4.229
C-C,[CH2]NC(C)=O + C[CH]CBr,3.490
C-C,CC(=O)NC[CH]CBr + methyl radical ([CH3]),3.775
C-C,C[CH]CNC(C)=O + [CH2]Br,3.937
C-Br,[CH2]C(C)CNC(C)=O + bromine atom ([Br]),3.160
C-H,[CH2]C(=O)NCC(C)CBr + hydrogen atom ([H]),4.266
N-H,CC(=O)[N]CC(C)CBr + hydrogen atom ([H]),4.664
C-H,CC(=O)N[CH]C(C)CBr + hydrogen atom ([H]),4.102
C-H,C[C](CBr)CNC(C)=O + hydrogen atom ([H]),4.062
C-H,[CH2]C(CBr)CNC(C)=O + hydrogen atom ([H]),4.432
C-H,CC(=O)NCC(C)[CH]Br + hydrogen atom ([H]),4.305

## CC(=O)NCC(C)CC(C)(C)C

bond,radicals formed,enthalpy of homolysis (eV)
C-C,methyl radical ([CH3]) + CC(CN[C]=O)CC(C)(C)C,3.837
C-N,acetyl radical (C[C]=O) + CC(C[NH])CC(C)(C)C,4.234
C-N,CC([NH])=O + [CH2]C(C)CC(C)(C)C,4.204
C-C,[CH2]NC(C)=O + C[CH]CC(C)(C)C,3.507
C-C,CC(=O)NC[CH]CC(C)(C)C + methyl radical ([CH3]),3.785
C-C,C[CH]CNC(C)=O + [CH2]C(C)(C)C,3.789
C-C,[CH2]C(C)CNC(C)=O + tert-butyl radical (C[C](C)C),3.685
C-C,C[C](C)CC(C)CNC(C)=O + methyl radical ([CH3]),3.726
C-H,[CH2]C(=O)NCC(C)CC(C)(C)C + hydrogen atom ([H]),4.270
N-H,CC(=O)[N]CC(C)CC(C)(C)C + hydrogen atom ([H]),4.672
C-H,CC(=O)N[CH]C(C)CC(C)(C)C + hydrogen atom ([H]),4.110
C-H,C[C](CNC(C)=O)CC(C)(C)C + hydrogen atom ([H]),4.171
C-H,[CH2]C(CNC(C)=O)CC(C)(C)C + hydrogen atom ([H]),4.397
C-H,CC(=O)NCC(C)[CH]C(C)(C)C + hydrogen atom ([H]),4.220
C-H,[CH2]C(C)(C)CC(C)CNC(C)=O + hydrogen atom ([H]),4.445